## Conformers, computed (gas phase, atoms numbered as in the SMILES, hydrogens last, from a machine-learned potential, ±0.1 kcal/mol)

### N#CCCC(=O)C(=O)CN

| conformer | shape | energy above the lowest (kcal/mol) |
| --- | --- | --- |
| 1 | C2-C3-C4-C5 -180°; C3-C4-C5-O6 0°; C4-C5-C7-O8 1°; C5-C7-C9-N10 180°; C7-C9-N10-H17 -58° | 0.00 |
| 2 | C2-C3-C4-C5 -68°; C3-C4-C5-O6 -12°; C4-C5-C7-O8 4°; C5-C7-C9-N10 179°; C7-C9-N10-H17 -60° | 0.32 |
| 3 | C2-C3-C4-C5 178°; C3-C4-C5-O6 -1°; C4-C5-C7-O8 -5°; C5-C7-C9-N10 -168°; C7-C9-N10-H17 -157° | 0.57 |
| 4 | C2-C3-C4-C5 -70°; C3-C4-C5-O6 -10°; C4-C5-C7-O8 -1°; C5-C7-C9-N10 -168°; C7-C9-N10-H17 -157° | 0.78 |

### COc1cncc(F)c1

| conformer | shape | energy above the lowest (kcal/mol) |
| --- | --- | --- |
| 1 | C1-O2-C3-C4 -179° | 0.00 |
| 2 | C1-O2-C3-C4 1° | 0.01 |